Distorted molecules: computed positions (Å), displacements from the relaxed shape (Å), forces (eV/Å, ±0.009) and work on the way back, half of force times distance (eV); atoms in the order of the SMILES, hydrogens last

# OB(O)[C@@H]1N[C@H]1C(F)(F)F

15
positions, displacements, forces, work
O -1.505 0.339 -1.924 0.027 0.026 -0.103 -2.518 2.186 -1.870 -0.091
B -0.305 0.823 -1.572 -0.028 0.081 -0.056 -0.109 -6.220 2.022 0.307
O 0.186 1.901 -2.046 -0.034 0.065 0.109 3.160 3.470 -0.605 -0.026
C 0.462 -0.343 -0.579 -0.040 -0.273 -0.145 0.830 8.160 -0.096 1.123
N 0.225 -1.549 -0.170 0.126 -0.077 -0.015 -4.583 -3.609 0.303 0.152
C -0.402 -0.204 0.883 -0.155 0.241 0.084 16.340 -5.543 -4.984 2.144
C 0.586 -0.547 1.904 0.119 -0.031 -0.210 -14.299 4.473 5.364 1.483
F -0.150 -1.293 2.945 -0.054 0.126 0.022 1.064 -0.669 -1.517 0.088
F 0.359 0.691 2.534 -0.043 0.022 -0.206 1.632 1.726 1.294 0.149
F 1.697 -0.841 1.990 -0.056 -0.008 0.004 9.239 -2.744 -1.337 0.250
H -1.992 1.029 -2.512 -0.032 0.164 -0.035 1.070 -1.936 1.492 0.202
H 1.133 2.047 -1.801 0.028 -0.031 0.082 -1.401 -0.030 -0.359 0.034
H 1.471 -0.093 -0.350 -0.096 -0.168 -0.042 1.058 0.818 -0.051 0.118
H -0.651 -1.727 -0.683 0.073 -0.037 0.024 0.001 -1.316 0.519 -0.031
H -1.281 -0.081 0.789 -0.003 0.051 -0.106 -11.481 1.233 -0.176 -0.058

Sum of the work: 5.846 eV. Energy above the relaxed shape: 6.133 eV

# CP(C)/C=C/c1cccc(CCl)c1

27
positions, displacements, forces, work
C -2.395 -2.348 -2.405 -0.038 -0.009 -0.035 2.725 -0.532 1.258 0.071
P -2.861 -1.640 -0.753 -0.030 -0.053 0.006 -0.062 0.051 0.121 0.000
C -3.887 -0.250 -1.298 -0.025 -0.044 0.104 0.622 0.527 -4.798 0.269
C -1.413 -0.622 -0.387 -0.109 0.050 0.031 2.933 0.020 0.354 0.154
C -0.681 -0.710 0.785 0.011 0.044 0.013 -2.080 -1.064 -1.203 0.043
C 0.627 -0.092 1.177 0.084 -0.018 -0.003 -4.885 -3.161 0.681 0.178
C 0.965 -0.303 2.482 -0.023 -0.081 -0.015 3.499 2.682 1.341 0.159
C 2.091 0.442 2.938 -0.058 0.036 0.005 1.499 -1.156 1.420 0.061
C 2.950 1.205 2.065 0.065 0.015 0.009 -5.404 -2.692 -0.300 0.197
C 2.492 1.352 0.770 0.033 0.003 0.032 -0.657 0.055 -0.824 0.024
C 3.239 2.224 -0.203 -0.015 0.042 0.011 0.763 -1.955 1.047 0.041
Cl 4.407 1.172 -1.050 -0.029 -0.008 0.077 0.667 -0.420 -0.393 0.023
C 1.325 0.650 0.363 0.027 -0.068 0.053 2.301 4.015 -5.900 0.262
H -1.949 -1.592 -3.057 -0.001 0.007 0.003 -0.042 0.006 0.071 0.000
H -1.566 -3.141 -2.173 0.049 -0.024 0.030 -1.525 1.298 -0.573 0.062
H -3.194 -2.815 -2.918 0.040 -0.018 -0.093 -0.905 -0.504 -0.252 0.002
H -4.795 -0.649 -1.844 -0.018 -0.033 -0.013 0.727 0.592 0.906 0.022
H -3.296 0.412 -2.209 0.047 0.041 -0.042 -1.424 -1.720 2.482 0.121
H -4.109 0.430 -0.532 0.029 -0.024 0.049 -0.536 0.747 1.037 -0.009
H -0.918 -0.100 -1.247 -0.029 -0.050 -0.038 -0.700 -0.151 0.625 -0.002
H -1.229 -1.382 1.504 -0.084 0.001 -0.030 1.095 0.839 -0.198 0.043
H 0.443 -0.880 3.181 0.030 -0.049 0.000 -0.891 -0.761 0.539 -0.005
H 2.456 0.277 4.031 -0.020 -0.007 0.075 -0.804 0.435 -2.026 0.069
H 3.767 1.647 2.413 -0.026 -0.029 0.025 3.322 1.852 1.397 0.053
H 2.716 2.622 -1.010 0.093 -0.034 -0.050 -1.350 0.910 -0.775 0.059
H 3.848 2.926 0.310 0.012 -0.012 0.006 0.230 0.844 0.331 0.003
H 0.975 0.856 -0.839 -0.009 0.015 -0.120 0.880 -0.758 3.632 0.228

Sum of the work: 2.125 eV. Energy above the relaxed shape: 2.234 eV